# Computed enthalpies of isomers (gas phase, 298.15 K, ±0.013 eV)

## C17H19N5O

| isomer | relative enthalpy (eV) |
| --- | --- |
| O=C(N[C@@H]1c2ccccc2C[C@H]2CCCN[C@@H]21)c1nccnn1 | 0.000 |
| O=C(N[C@@H]1c2ccccc2C[C@@H]2CCCN[C@H]21)c1nccnn1 | 0.039 |
| O=C(N[C@@H]1c2ccccc2C[C@H]2CCCN[C@H]21)c1nccnn1 | 0.083 |
| O=C(N[C@@H]1c2ccccc2C[C@@H]2CCCN[C@@H]21)c1nccnn1 | 0.110 |

## C14H20N2O

| isomer | relative enthalpy (eV) |
| --- | --- |
| CN(c1ccccc1)[C@@H]1CCCC[C@H]1C(N)=O | 0.000 |
| CN(c1ccccc1)[C@@H]1CCCC[C@@H]1C(N)=O | 0.232 |